Calculated reaction enthalpies from bond strengths (gas phase, 298.15 K, bond dissociation enthalpies in kJ/mol, from a machine-learned potential, ±2 kJ/mol)

COC(C)(O)Oc1ccccc1 + methane (C) → ethane (CC) + COC(O)Oc1ccccc1: ΔH 29.6 kJ/mol
  broken: C-C in COC(C)(O)Oc1ccccc1 378.7, C-H in methane (C) 438.0
  formed: C-C in ethane (CC) 376.5, C-H in COC(O)Oc1ccccc1 410.6

CC(=O)OCNC(=O)c1cccc(C=O)c1 + hydrogen fluoride (F) → O=Cc1cccc(C(=O)NCF)c1 + acetic acid (CC(=O)O): ΔH 17.7 kJ/mol
  broken: C-O in CC(=O)OCNC(=O)c1cccc(C=O)c1 357.4, F-H in hydrogen fluoride (F) 570.3
  formed: C-F in O=Cc1cccc(C(=O)NCF)c1 452.7, O-H in acetic acid (CC(=O)O) 457.3

COC(=O)Oc1c[nH]nn1 + hydrogen ([H][H]) → O=C(O)Oc1c[nH]nn1 + methane (C): ΔH -93.6 kJ/mol
  broken: O-C in COC(=O)Oc1c[nH]nn1 376.6, H-H in hydrogen ([H][H]) 435.4
  formed: O-H in O=C(O)Oc1c[nH]nn1 467.6, C-H in methane (C) 438.0

C[N+](C)([O-])CCC#N + chlorine (ClCl) → C[N+]([O-])(CCl)CCC#N + hydrogen chloride (Cl): ΔH -117.7 kJ/mol
  broken: C-H in C[N+](C)([O-])CCC#N 428.3, Cl-Cl in chlorine (ClCl) 242.0
  formed: C-Cl in C[N+]([O-])(CCl)CCC#N 356.9, H-Cl in hydrogen chloride (Cl) 431.1